Acidities of CC(=O)COc1cccc(CN)c1, computed (gas phase, 298.15 K, from a machine-learned potential, ±0.02 eV):

ion formed: atom; deprotonation enthalpy (eV)
- [CH2-]C(=O)COc1cccc(CN)c1: C; 15.466
- CC(=O)[CH-]Oc1cccc(CN)c1: C; 15.471
- CC(=O)COc1cccc(C[NH-])c1: N; 16.786